# Reaction enthalpies from bond strengths (calculated, gas phase, 298.15 K, bond dissociation enthalpies in kcal/mol, machine-learned potential, ±0.5 kcal/mol)

COC=CCC(=O)O + CCl → COC + O=C(O)CC=CCl; broken O-C in COC=CCC(=O)O 100.8, C-Cl in CCl 83.6; formed O-C in COC 83.5, C-Cl in O=C(O)CC=CCl 95.9; ΔH 184.4 - 179.4 = 5.0 kcal/mol

COC=CCN + CCl → CCC=COC + NCl; broken C-N in COC=CCN 70.7, C-Cl in CCl 83.6; formed C-C in CCC=COC 74.3, N-Cl in NCl 61.3; ΔH 154.3 - 135.6 = 18.7 kcal/mol

COC=CCOC + Cl → COCC=CCl + CO; broken C-O in COC=CCOC 101.2, Cl-H in Cl 103.0; formed C-Cl in COCC=CCl 95.2, O-H in CO 104.7; ΔH 204.2 - 199.9 = 4.3 kcal/mol

COC=CN + CCl → CCOC=CN + Cl; broken C-H in COC=CN 96.2, C-Cl in CCl 83.6; formed C-C in CCOC=CN 87.4, H-Cl in Cl 103.0; ΔH 179.8 - 190.4 = -10.6 kcal/mol

COC=CS + OO → COO + OC=CS; broken O-C in COC=CS 99.9, O-O in OO 50.1; formed O-O in COO 44.1, C-O in OC=CS 112.0; ΔH 150.0 - 156.1 = -6.1 kcal/mol

COC=Cc1cccs1 + F → FC=Cc1cccs1 + CO; broken C-O in COC=Cc1cccs1 100.6, F-H in F 136.3; formed C-F in FC=Cc1cccs1 124.1, O-H in CO 104.7; ΔH 236.9 - 228.8 = 8.1 kcal/mol